Deprotonation enthalpies of C=Cc1ncccc1S (computed, isolated molecules, 298.15 K, ±0.02 eV)

ion formed: atom, deprotonation enthalpy (eV)
C=Cc1ncccc1[S-]: S, 14.402